## Calculated bond strengths (gas phase, 298.15 K, some bonds left out, from a machine-learned potential, ±2 kJ/mol)

### O=C(O)c1ccncc1O

bond: radicals formed; bond dissociation enthalpy (kJ/mol)
O-H: [O]c1cnccc1C(=O)O + hydrogen atom ([H]); 389.3
C-H: O=C(O)c1ccn[c]c1O + hydrogen atom ([H]); 452.6
C-H: O=C(O)c1c[c]ncc1O + hydrogen atom ([H]); 457.4
C-C: O=[C]O + Oc1[c]ccnc1; 463.7
C-O: O=[C]c1ccncc1O + hydroxyl radical ([OH]); 467.9
O-H: [O]C(=O)c1ccncc1O + hydrogen atom ([H]); 475.4
C-H: O=C(O)c1[c]cncc1O + hydrogen atom ([H]); 476.2
C-O: O=C(O)c1[c]cncc1 + hydroxyl radical ([OH]); 492.5

### C=CCCCCCN(C)C

C-C: allyl radical ([CH2]C=C) + [CH2]CCCN(C)C; 310.6
C-N: C=CCCCCC[N]C + methyl radical ([CH3]); 325.8
C-N: [CH2]CCCCC=C + C[N]C; 330.2
C-C: [CH2]CCCC=C + [CH2]N(C)C; 336.9
C-H: C=C[CH]CCCCN(C)C + hydrogen atom ([H]); 356.0
C-C: [CH2]CCC=C + [CH2]CN(C)C; 370.3
C-C: [CH2]CC=C + [CH2]CCN(C)C; 371.6
C-H: C=CCCCC[CH]N(C)C + hydrogen atom ([H]); 384.6
C-H: [CH2]N(C)CCCCCC=C + hydrogen atom ([H]); 385.2
C-H: C=CCCC[CH]CN(C)C + hydrogen atom ([H]); 410.3
C-H: C=CCC[CH]CCN(C)C + hydrogen atom ([H]); 411.1
C-H: C=CC[CH]CCCN(C)C + hydrogen atom ([H]); 412.2
C-C: vinyl radical ([CH]=C) + [CH2]CCCCN(C)C; 418.7
C-H: C=[C]CCCCCN(C)C + hydrogen atom ([H]); 448.9
C-H: [CH]=CCCCCCN(C)C + hydrogen atom ([H]); 463.8

### CCCCC(=O)OC

C-C: [CH2]CC + [CH2]C(=O)OC; 359.8
C-O: CCCCC([O])=O + methyl radical ([CH3]); 365.8
C-C: ethyl radical ([CH2]C) + [CH2]CC(=O)OC; 372.0
C-C: methyl radical ([CH3]) + [CH2]CCC(=O)OC; 376.1
C-C: [CH2]CCC + CO[C]=O; 393.1
C-H: CCC[CH]C(=O)OC + hydrogen atom ([H]); 393.5
C-H: C[CH]CCC(=O)OC + hydrogen atom ([H]); 414.5
C-H: [CH2]OC(=O)CCCC + hydrogen atom ([H]); 415.5
C-H: CC[CH]CC(=O)OC + hydrogen atom ([H]); 415.8
C-O: CCCC[C]=O + methoxy radical (C[O]); 419.6
C-H: [CH2]CCCC(=O)OC + hydrogen atom ([H]); 424.3

### Cc1ccc(O)c(C(C)(Cc2nnsn2)S(C)(=O)=O)c1

C-S: C[C](Cc1nnsn1)c1cc(C)ccc1O + C[S](=O)=O; 247.5
C-C: C[C](c1cc(C)ccc1O)S(C)(=O)=O + [CH2]c1nnsn1; 284.6
C-S: Cc1ccc(O)c(C(C)(Cc2nnsn2)[S](=O)=O)c1 + methyl radical ([CH3]); 298.5
C-C: Cc1ccc(O)c([C](Cc2nnsn2)S(C)(=O)=O)c1 + methyl radical ([CH3]); 332.1
O-H: Cc1ccc([O])c(C(C)(Cc2nnsn2)S(C)(=O)=O)c1 + hydrogen atom ([H]); 364.6
C-H: [CH2]c1ccc(O)c(C(C)(Cc2nnsn2)S(C)(=O)=O)c1 + hydrogen atom ([H]); 376.2
C-H: Cc1ccc(O)c(C(C)([CH]c2nnsn2)S(C)(=O)=O)c1 + hydrogen atom ([H]); 384.3
C-C: Cc1c[c]c(O)cc1 + C[C](Cc1nnsn1)S(C)(=O)=O; 420.0
C-H: [CH2]C(Cc1nnsn1)(c1cc(C)ccc1O)S(C)(=O)=O + hydrogen atom ([H]); 427.3
C-C: methyl radical ([CH3]) + CC(Cc1nnsn1)(c1c[c]ccc1O)S(C)(=O)=O; 434.9
C-H: [CH2]S(=O)(=O)C(C)(Cc1nnsn1)c1cc(C)ccc1O + hydrogen atom ([H]); 434.9
C-C: [CH2]C(C)(c1cc(C)ccc1O)S(C)(=O)=O + [c]1nnsn1; 452.1
C-H: Cc1[c]c(C(C)(Cc2nnsn2)S(C)(=O)=O)c(O)cc1 + hydrogen atom ([H]); 460.2
C-O: Cc1cc[c]c(C(C)(Cc2nnsn2)S(C)(=O)=O)c1 + hydroxyl radical ([OH]); 463.4
C-H: Cc1[c]cc(O)c(C(C)(Cc2nnsn2)S(C)(=O)=O)c1 + hydrogen atom ([H]); 471.4
C-H: Cc1c[c]c(O)c(C(C)(Cc2nnsn2)S(C)(=O)=O)c1 + hydrogen atom ([H]); 480.2

### CCC(=NCC1CO1)OC

C-O: CCC([O])=NCC1CO1 + methyl radical ([CH3]); 306.1
C-N: CCC(=[N])OC + [CH2]C1CO1; 327.3
C-C: methyl radical ([CH3]) + [CH2]C(=NCC1CO1)OC; 349.3
C-C: [CH2]N=C(CC)OC + [CH]1CO1; 360.5
C-H: CCC(=N[CH]C1CO1)OC + hydrogen atom ([H]); 362.0
C-H: C[CH]C(=NCC1CO1)OC + hydrogen atom ([H]); 386.5
C-C: ethyl radical ([CH2]C) + CO[C]=NCC1CO1; 395.8
C-O: CC[C]=NCC1CO1 + methoxy radical (C[O]); 404.8
C-H: [CH2]OC(CC)=NCC1CO1 + hydrogen atom ([H]); 415.2
C-H: [CH2]CC(=NCC1CO1)OC + hydrogen atom ([H]); 425.7
C-H: CCC(=NC[C]1CO1)OC + hydrogen atom ([H]); 430.4
C-H: CCC(=NCC1[CH]O1)OC + hydrogen atom ([H]); 435.6

### CCCC(=O)NCNC(C)=O

C-C: ethyl radical ([CH2]C) + [CH2]C(=O)NCNC(C)=O; 359.3
C-C: [CH2]CC + CC(=O)NCN[C]=O; 373.9
C-C: CCCC(=O)NCN[C]=O + methyl radical ([CH3]); 374.9
C-C: methyl radical ([CH3]) + [CH2]CC(=O)NCNC(C)=O; 377.7
C-H: CCCC(=O)N[CH]NC(C)=O + hydrogen atom ([H]); 387.5
C-N: [CH2]NC(=O)CCC + CC([NH])=O; 393.1
C-N: CCCC([NH])=O + [CH2]NC(C)=O; 394.6
C-H: CC[CH]C(=O)NCNC(C)=O + hydrogen atom ([H]); 395.4
C-H: [CH2]C(=O)NCNC(=O)CCC + hydrogen atom ([H]); 412.6
C-H: C[CH]CC(=O)NCNC(C)=O + hydrogen atom ([H]); 414.5
C-N: CCCC(=O)NC[NH] + acetyl radical (C[C]=O); 415.4
C-N: CCC[C]=O + CC(=O)NC[NH]; 416.4
C-H: [CH2]CCC(=O)NCNC(C)=O + hydrogen atom ([H]); 424.6
N-H: CCCC(=O)NC[N]C(C)=O + hydrogen atom ([H]); 459.2
N-H: CCCC(=O)[N]CNC(C)=O + hydrogen atom ([H]); 459.5

### CC(=O)OC1CC([N+](=O)[O-])CO1

C-N: CC(=O)OC1C[CH]CO1 + O=[N+][O-]; 249.5
C-O: CC([O])=O + O=[N+]([O-])C1C[CH]OC1; 379.4
C-H: CC(=O)OC1CC([N+](=O)[O-])[CH]O1 + hydrogen atom ([H]); 395.8
C-C: methyl radical ([CH3]) + O=[C]OC1CC([N+](=O)[O-])CO1; 396.3
C-H: CC(=O)OC1C[C]([N+](=O)[O-])CO1 + hydrogen atom ([H]); 399.7
C-O: acetyl radical (C[C]=O) + [O]C1CC([N+](=O)[O-])CO1; 410.6
C-H: [CH2]C(=O)OC1CC([N+](=O)[O-])CO1 + hydrogen atom ([H]); 415.2
C-H: CC(=O)O[C]1CC([N+](=O)[O-])CO1 + hydrogen atom ([H]); 418.1
C-H: CC(=O)OC1[CH]C([N+](=O)[O-])CO1 + hydrogen atom ([H]); 423.5

### BrN1CCC(Cc2ccccc2)CC1

Br-N: bromine atom ([Br]) + c1ccc(CC2CC[N]CC2)cc1; 205.9
C-C: BrN1CC[CH]CC1 + benzyl radical ([CH2]c1ccccc1); 326.0
C-H: BrN1CCC([CH]c2ccccc2)CC1 + hydrogen atom ([H]); 371.9
C-H: BrN1CC[C](Cc2ccccc2)CC1 + hydrogen atom ([H]); 410.1
C-H: BrN1C[CH]C(Cc2ccccc2)CC1 + hydrogen atom ([H]); 420.9
C-C: [CH2]C1CCN(Br)CC1 + phenyl radical ([c]1ccccc1); 433.7
C-H: BrN1CCC(Cc2[c]cccc2)CC1 + hydrogen atom ([H]); 470.3
C-H: BrN1CCC(Cc2c[c]ccc2)CC1 + hydrogen atom ([H]); 470.7
C-H: BrN1CCC(Cc2cc[c]cc2)CC1 + hydrogen atom ([H]); 472.5